Calculated isomers (gas phase, 298.15 K):

C8H11ClO2 (±0.9 kJ/mol)

isomer: enthalpy above the lowest of these (kJ/mol)
O=C(/C=C\CCl)OCC1CC1: 5.3
O=C(/C=C/CCl)OCC1CC1: 0.0

C3H5ClN2O2 (±0.8 kJ/mol)

C/N=C(/Cl)C[N+](=O)[O-]: 26.1
C/N=C(\Cl)C[N+](=O)[O-]: 0.0

C3H8BN5O3 (±2 kJ/mol)

NCOB(O)COc1nnn[nH]1: 69.9
NCON(B(O)O)c1nnc[nH]1: 0.0

C7H12O (±0.8 kJ/mol)

C[C@H]1CCC[C@H]1C=O: 5.2
C[C@H]1CCC[C@@H]1C=O: 0.0

C9H10FNO2 (±2 kJ/mol)

CC(=O)Nc1cc(C2CC2)c(F)o1: 158.7
CO/C(=C/c1ncccc1F)CO: 143.3
C=Cc1c[nH]c(OCF)c1C(C)=O: 135.5
COC(=O)c1c(F)cccc1CN: 36.8
CNc1ccc(C(=O)OC)c(F)c1: 32.5
CC(=O)Oc1c(F)cccc1CN: 27.4
COC(=O)c1cccc(F)c1CN: 27.3
CC(=O)NCOc1cccc(F)c1: 20.8
CC(=O)Nc1cccc(OCF)c1: 12.3
CC(=O)Oc1cccc(NCF)c1: 11.0
CC(=O)Nc1cc(CO)ccc1F: 5.3
CC(=O)OCNc1cccc(F)c1: 0.0

C9H18N2O (±2 kJ/mol)

CN(C)[C@](O)(C1CCC1)[C@H]1CN1: 154.2
CC[C@H]1CCN(N(C)C)C(=O)C1: 0.0

C12H11FO2 (±1 kJ/mol)

C=C(CO/C=C\C=O)c1ccc(F)cc1: 11.6
C=C(CO/C=C/C=O)c1ccc(F)cc1: 0.0

C6H11F2NSi (±0.8 kJ/mol)

C=C[C@H](N/C=C\[SiH3])C(F)F: 7.4
C=C[C@H](N/C=C/[SiH3])C(F)F: 0.0